Conformers, calculated (gas phase, atoms numbered as in the SMILES, hydrogens last, ±0.4 kJ/mol)

CC(=O)OCN(C=O)Cc1cccs1

{"conformer": "1", "shape": "C1-C2-O4-C5 -169°; C2-O4-C5-N6 74°; O4-C5-N6-C7 -105°; C5-N6-C7-O8 172°; C5-N6-C9-C10 -84°", "relative_energy_kj_per_mol": 0.0}
{"conformer": "2", "shape": "C1-C2-O4-C5 -169°; C2-O4-C5-N6 73°; O4-C5-N6-C7 -105°; C5-N6-C7-O8 172°; C5-N6-C9-C10 -83°", "relative_energy_kj_per_mol": 0.1}
{"conformer": "3", "shape": "C1-C2-O4-C5 -172°; C2-O4-C5-N6 99°; O4-C5-N6-C7 93°; C5-N6-C7-O8 -172°; C5-N6-C9-C10 83°", "relative_energy_kj_per_mol": 1.4}
{"conformer": "4", "shape": "C1-C2-O4-C5 -176°; C2-O4-C5-N6 81°; O4-C5-N6-C7 -112°; C5-N6-C7-O8 -175°; C5-N6-C9-C10 82°", "relative_energy_kj_per_mol": 4.2}
{"conformer": "5", "shape": "C1-C2-O4-C5 -178°; C2-O4-C5-N6 180°; O4-C5-N6-C7 110°; C5-N6-C7-O8 176°; C5-N6-C9-C10 -80°", "relative_energy_kj_per_mol": 10.4}

CC(=O)OCN(C=O)Cc1ccncc1

{"conformer": "1", "shape": "C1-C2-O4-C5 -172°; C2-O4-C5-N6 74°; O4-C5-N6-C7 -109°; C5-N6-C7-O8 174°; C5-N6-C9-C10 -79°", "relative_energy_kj_per_mol": 0.0}
{"conformer": "2", "shape": "C1-C2-O4-C5 -172°; C2-O4-C5-N6 100°; O4-C5-N6-C7 99°; C5-N6-C7-O8 -175°; C5-N6-C9-C10 81°", "relative_energy_kj_per_mol": 2.6}
{"conformer": "3", "shape": "C1-C2-O4-C5 179°; C2-O4-C5-N6 96°; O4-C5-N6-C7 98°; C5-N6-C7-O8 177°; C5-N6-C9-C10 -76°", "relative_energy_kj_per_mol": 6.1}
{"conformer": "4", "shape": "C1-C2-O4-C5 180°; C2-O4-C5-N6 179°; O4-C5-N6-C7 -104°; C5-N6-C7-O8 -179°; C5-N6-C9-C10 79°", "relative_energy_kj_per_mol": 12.1}